# Isomers, computed (isolated molecules, 298.15 K, ±0.01 eV)

## C6H11NO

isomer: ΔH relative to the lowest isomer listed (eV)
C1C[C@@H]2CNC[C@@H]2O1: 0.000
C1C[C@@H]2CNC[C@H]2O1: 0.670

## C17H26N2

c1ccc(CN[C@@H]2C[C@@H]3CCCCC[C@H]3CN2)cc1: 0.000
c1ccc(CN[C@@H]2C[C@@H]3CCCCC[C@@H]3CN2)cc1: 0.098
c1ccc(CN[C@@H]2C[C@H]3CCCCC[C@@H]3CN2)cc1: 0.116
c1ccc(CN[C@@H]2C[C@H]3CCCCC[C@H]3CN2)cc1: 0.164